**Tautomeric equilibria (computed, isolated molecules, 298.15 K, ±0.018 eV)**

tautomer A: tautomer B, ΔH (A to B) (eV), ΔG (A to B) (eV)
OC(O)=CCCCCBr: O=C(O)CCCCCBr, -1.118, -1.116